Calculated bond strengths (isolated molecules, 298.15 K, some bonds left out, machine-learned potential, ±0.5 kcal/mol):

**CC1CC(Br)CC1F**

{"bond": "C-F", "radicals_formed": "CC1[CH]CC(Br)C1 + [F]", "bond_dissociation_enthalpy_kcal_per_mol": 112.4}
{"bond": "C-H", "radicals_formed": "[CH2]C1CC(Br)CC1F + [H]", "bond_dissociation_enthalpy_kcal_per_mol": 101.7}
{"bond": "C-H", "radicals_formed": "CC1CC(Br)C[C]1F + [H]", "bond_dissociation_enthalpy_kcal_per_mol": 98.8}
{"bond": "C-H", "radicals_formed": "CC1CC(Br)[CH]C1F + [H]", "bond_dissociation_enthalpy_kcal_per_mol": 96.2}
{"bond": "C-H", "radicals_formed": "CC1C[C](Br)CC1F + [H]", "bond_dissociation_enthalpy_kcal_per_mol": 96.0}
{"bond": "C-H", "radicals_formed": "C[C]1CC(Br)CC1F + [H]", "bond_dissociation_enthalpy_kcal_per_mol": 95.9}
{"bond": "C-H", "radicals_formed": "CC1[CH]C(Br)CC1F + [H]", "bond_dissociation_enthalpy_kcal_per_mol": 95.1}
{"bond": "C-C", "radicals_formed": "[CH3] + FC1[CH]CC(Br)C1", "bond_dissociation_enthalpy_kcal_per_mol": 88.0}
{"bond": "C-Br", "radicals_formed": "CC1C[CH]CC1F + [Br]", "bond_dissociation_enthalpy_kcal_per_mol": 68.7}

**NCC(Cl)CF**

{"bond": "C-F", "radicals_formed": "[CH2]C(Cl)CN + [F]", "bond_dissociation_enthalpy_kcal_per_mol": 111.5}
{"bond": "N-H", "radicals_formed": "[NH]CC(Cl)CF + [H]", "bond_dissociation_enthalpy_kcal_per_mol": 100.9}
{"bond": "C-H", "radicals_formed": "NCC(Cl)[CH]F + [H]", "bond_dissociation_enthalpy_kcal_per_mol": 99.5}
{"bond": "C-H", "radicals_formed": "NC[C](Cl)CF + [H]", "bond_dissociation_enthalpy_kcal_per_mol": 97.2}
{"bond": "C-H", "radicals_formed": "N[CH]C(Cl)CF + [H]", "bond_dissociation_enthalpy_kcal_per_mol": 90.5}
{"bond": "C-C", "radicals_formed": "NC[CH]Cl + [CH2]F", "bond_dissociation_enthalpy_kcal_per_mol": 90.2}
{"bond": "C-N", "radicals_formed": "[NH2] + [CH2]C(Cl)CF", "bond_dissociation_enthalpy_kcal_per_mol": 87.6}
{"bond": "C-Cl", "radicals_formed": "NC[CH]CF + [Cl]", "bond_dissociation_enthalpy_kcal_per_mol": 85.9}
{"bond": "C-C", "radicals_formed": "[CH2]N + FC[CH]Cl", "bond_dissociation_enthalpy_kcal_per_mol": 82.8}

**Nc1ccc(C2=CCC2)cc1**

{"bond": "C-C", "radicals_formed": "Nc1cc[c]cc1 + [C]1=CCC1", "bond_dissociation_enthalpy_kcal_per_mol": 121.4}
{"bond": "C-H", "radicals_formed": "Nc1[c]cc(C2=CCC2)cc1 + [H]", "bond_dissociation_enthalpy_kcal_per_mol": 113.0}
{"bond": "C-H", "radicals_formed": "Nc1c[c]c(C2=CCC2)cc1 + [H]", "bond_dissociation_enthalpy_kcal_per_mol": 112.7}
{"bond": "C-H", "radicals_formed": "Nc1ccc(C2=[C]CC2)cc1 + [H]", "bond_dissociation_enthalpy_kcal_per_mol": 111.5}
{"bond": "C-N", "radicals_formed": "[NH2] + [c]1ccc(C2=CCC2)cc1", "bond_dissociation_enthalpy_kcal_per_mol": 104.4}
{"bond": "C-H", "radicals_formed": "Nc1ccc(C2=CC[CH]2)cc1 + [H]", "bond_dissociation_enthalpy_kcal_per_mol": 91.9}
{"bond": "N-H", "radicals_formed": "[NH]c1ccc(C2=CCC2)cc1 + [H]", "bond_dissociation_enthalpy_kcal_per_mol": 88.5}
{"bond": "C-H", "radicals_formed": "Nc1ccc(C2=C[CH]C2)cc1 + [H]", "bond_dissociation_enthalpy_kcal_per_mol": 86.1}

**OCC1C=N1**

{"bond": "O-H", "radicals_formed": "[O]CC1C=N1 + [H]", "bond_dissociation_enthalpy_kcal_per_mol": 106.1}
{"bond": "C-H", "radicals_formed": "OC[C]1C=N1 + [H]", "bond_dissociation_enthalpy_kcal_per_mol": 102.9}
{"bond": "C-H", "radicals_formed": "OCC1[C]=N1 + [H]", "bond_dissociation_enthalpy_kcal_per_mol": 99.4}
{"bond": "C-C", "radicals_formed": "[CH2]O + [CH]1C=N1", "bond_dissociation_enthalpy_kcal_per_mol": 91.8}

**COC(=O)N1CCC(C(C)=O)CC1=O**

{"bond": "C-H", "radicals_formed": "[CH2]OC(=O)N1CCC(C(C)=O)CC1=O + [H]", "bond_dissociation_enthalpy_kcal_per_mol": 100.0}
{"bond": "C-H", "radicals_formed": "COC(=O)N1C[CH]C(C(C)=O)CC1=O + [H]", "bond_dissociation_enthalpy_kcal_per_mol": 98.8}
{"bond": "C-N", "radicals_formed": "CO[C]=O + CC(=O)C1CC[N]C(=O)C1", "bond_dissociation_enthalpy_kcal_per_mol": 97.1}
{"bond": "C-H", "radicals_formed": "[CH2]C(=O)C1CCN(C(=O)OC)C(=O)C1 + [H]", "bond_dissociation_enthalpy_kcal_per_mol": 96.2}
{"bond": "C-O", "radicals_formed": "C[O] + CC(=O)C1CCN([C]=O)C(=O)C1", "bond_dissociation_enthalpy_kcal_per_mol": 96.2}
{"bond": "C-H", "radicals_formed": "COC(=O)N1[CH]CC(C(C)=O)CC1=O + [H]", "bond_dissociation_enthalpy_kcal_per_mol": 94.5}
{"bond": "C-H", "radicals_formed": "COC(=O)N1CCC(C(C)=O)[CH]C1=O + [H]", "bond_dissociation_enthalpy_kcal_per_mol": 93.2}
{"bond": "C-H", "radicals_formed": "COC(=O)N1CC[C](C(C)=O)CC1=O + [H]", "bond_dissociation_enthalpy_kcal_per_mol": 89.2}
{"bond": "C-C", "radicals_formed": "COC(=O)N1CCC([C]=O)CC1=O + [CH3]", "bond_dissociation_enthalpy_kcal_per_mol": 85.0}
{"bond": "C-O", "radicals_formed": "[CH3] + CC(=O)C1CCN(C([O])=O)C(=O)C1", "bond_dissociation_enthalpy_kcal_per_mol": 82.5}
{"bond": "C-C", "radicals_formed": "COC(=O)N1CC[CH]CC1=O + C[C]=O", "bond_dissociation_enthalpy_kcal_per_mol": 80.4}

**CC(=O)OCC(=O)CC(O)C1CCC1**

{"bond": "O-H", "radicals_formed": "CC(=O)OCC(=O)CC([O])C1CCC1 + [H]", "bond_dissociation_enthalpy_kcal_per_mol": 108.2}
{"bond": "C-O", "radicals_formed": "C[C]=O + [O]CC(=O)CC(O)C1CCC1", "bond_dissociation_enthalpy_kcal_per_mol": 101.2}
{"bond": "C-H", "radicals_formed": "CC(=O)OCC(=O)CC(O)C1C[CH]C1 + [H]", "bond_dissociation_enthalpy_kcal_per_mol": 100.2}
{"bond": "C-H", "radicals_formed": "CC(=O)OCC(=O)CC(O)[C]1CCC1 + [H]", "bond_dissociation_enthalpy_kcal_per_mol": 99.9}
{"bond": "C-H", "radicals_formed": "CC(=O)OCC(=O)CC(O)C1[CH]CC1 + [H]", "bond_dissociation_enthalpy_kcal_per_mol": 99.4}
{"bond": "C-H", "radicals_formed": "[CH2]C(=O)OCC(=O)CC(O)C1CCC1 + [H]", "bond_dissociation_enthalpy_kcal_per_mol": 98.8}
{"bond": "C-O", "radicals_formed": "CC(=O)OCC(=O)C[CH]C1CCC1 + [OH]", "bond_dissociation_enthalpy_kcal_per_mol": 97.4}
{"bond": "C-C", "radicals_formed": "[CH3] + O=[C]OCC(=O)CC(O)C1CCC1", "bond_dissociation_enthalpy_kcal_per_mol": 96.4}
{"bond": "C-H", "radicals_formed": "CC(=O)OCC(=O)[CH]C(O)C1CCC1 + [H]", "bond_dissociation_enthalpy_kcal_per_mol": 94.2}
{"bond": "C-H", "radicals_formed": "CC(=O)OCC(=O)C[C](O)C1CCC1 + [H]", "bond_dissociation_enthalpy_kcal_per_mol": 93.1}
{"bond": "C-H", "radicals_formed": "CC(=O)O[CH]C(=O)CC(O)C1CCC1 + [H]", "bond_dissociation_enthalpy_kcal_per_mol": 91.1}
{"bond": "C-C", "radicals_formed": "CC(=O)OCC(=O)C[CH]O + [CH]1CCC1", "bond_dissociation_enthalpy_kcal_per_mol": 88.2}
{"bond": "C-C", "radicals_formed": "CC(=O)OC[C]=O + [CH2]C(O)C1CCC1", "bond_dissociation_enthalpy_kcal_per_mol": 87.9}
{"bond": "C-C", "radicals_formed": "[CH2]C(=O)COC(C)=O + O[CH]C1CCC1", "bond_dissociation_enthalpy_kcal_per_mol": 83.0}
{"bond": "C-C", "radicals_formed": "[CH2]OC(C)=O + O=[C]CC(O)C1CCC1", "bond_dissociation_enthalpy_kcal_per_mol": 82.9}
{"bond": "C-O", "radicals_formed": "CC([O])=O + [CH2]C(=O)CC(O)C1CCC1", "bond_dissociation_enthalpy_kcal_per_mol": 81.5}